Conformers, calculated (isolated molecules, atoms numbered as in the SMILES, hydrogens last, from a machine-learned potential, ±0.1 kcal/mol):

C[C@@H](CCC(C)(C)C)C(=O)O:

| conformer | shape | energy above the lowest (kcal/mol) |
| --- | --- | --- |
| 1 | C1-C2-C3-C4 -174°; C2-C3-C4-C5 -180°; C3-C4-C5-C6 62°; C1-C2-C9-O10 -89°; C2-C9-O11-H29 -177° | 0.00 |
| 2 | C1-C2-C3-C4 -178°; C2-C3-C4-C5 180°; C3-C4-C5-C6 -178°; C1-C2-C9-O10 113°; C2-C9-O11-H29 179° | 0.50 |
| 3 | C1-C2-C3-C4 63°; C2-C3-C4-C5 174°; C3-C4-C5-C6 57°; C1-C2-C9-O10 -10°; C2-C9-O11-H29 179° | 0.62 |
| 4 | C1-C2-C3-C4 -64°; C2-C3-C4-C5 -176°; C3-C4-C5-C6 -179°; C1-C2-C9-O10 -26°; C2-C9-O11-H29 177° | 0.76 |
| 5 | C1-C2-C3-C4 -65°; C2-C3-C4-C5 -175°; C3-C4-C5-C6 -179°; C1-C2-C9-O10 -98°; C2-C9-O11-H29 -177° | 0.98 |

C[C@@H](CCC(C)(C)C)C(C)(C)C:

| conformer | shape | energy above the lowest (kcal/mol) |
| --- | --- | --- |
| 1 | C1-C2-C3-C4 -79°; C2-C3-C4-C5 175°; C3-C4-C5-C6 -64°; C1-C2-C9-C10 -72° | 0.00 |
| 2 | C1-C2-C3-C4 -130°; C2-C3-C4-C5 -178°; C3-C4-C5-C6 -60°; C1-C2-C9-C10 -58° | 1.40 |
| 3 | C1-C2-C3-C4 -74°; C2-C3-C4-C5 -101°; C3-C4-C5-C6 176°; C1-C2-C9-C10 166° | 1.50 |

C[C@@H](CCC(C)(C)C)C(N)=O:

| conformer | shape | energy above the lowest (kcal/mol) |
| --- | --- | --- |
| 1 | C1-C2-C3-C4 -175°; C2-C3-C4-C5 -176°; C3-C4-C5-C6 -60°; C1-C2-C9-N10 108°; C2-C9-N10-H29 -2° | 0.00 |
| 2 | C1-C2-C3-C4 -67°; C2-C3-C4-C5 -179°; C3-C4-C5-C6 -61°; C1-C2-C9-N10 127°; C2-C9-N10-H29 178° | 1.17 |
| 3 | C1-C2-C3-C4 -63°; C2-C3-C4-C5 -170°; C3-C4-C5-C6 -176°; C1-C2-C9-N10 137°; C2-C9-N10-H29 173° | 1.21 |
| 4 | C1-C2-C3-C4 66°; C2-C3-C4-C5 176°; C3-C4-C5-C6 179°; C1-C2-C9-N10 168°; C2-C9-N10-H29 -11° | 1.39 |
| 5 | C1-C2-C3-C4 -177°; C2-C3-C4-C5 -179°; C3-C4-C5-C6 -59°; C1-C2-C9-N10 -65°; C2-C9-N10-H29 174° | 1.41 |

C[C@@H](CCC(C)(C)C)Cc1ccccc1:

| conformer | shape | energy above the lowest (kcal/mol) |
| --- | --- | --- |
| 1 | C1-C2-C3-C4 60°; C2-C3-C4-C5 178°; C3-C4-C5-C6 179°; C1-C2-C9-C10 176°; C2-C9-C10-C11 107° | 0.00 |
| 2 | C1-C2-C3-C4 -63°; C2-C3-C4-C5 -172°; C3-C4-C5-C6 -59°; C1-C2-C9-C10 64°; C2-C9-C10-C11 71° | 0.01 |
| 3 | C1-C2-C3-C4 -161°; C2-C3-C4-C5 -170°; C3-C4-C5-C6 68°; C1-C2-C9-C10 67°; C2-C9-C10-C11 74° | 0.28 |
| 4 | C1-C2-C3-C4 -65°; C2-C3-C4-C5 -175°; C3-C4-C5-C6 -179°; C1-C2-C9-C10 -63°; C2-C9-C10-C11 89° | 0.49 |
| 5 | C1-C2-C3-C4 63°; C2-C3-C4-C5 179°; C3-C4-C5-C6 61°; C1-C2-C9-C10 67°; C2-C9-C10-C11 76° | 0.77 |

C[C@@H](CCC(F)(F)F)N(C)C:

| conformer | shape | energy above the lowest (kcal/mol) |
| --- | --- | --- |
| 1 | C1-C2-C3-C4 -178°; C2-C3-C4-C5 177°; C3-C4-C5-F6 -60°; C1-C2-N9-C10 -55° | 0.00 |
| 2 | C1-C2-C3-C4 68°; C2-C3-C4-C5 179°; C3-C4-C5-F6 -61°; C1-C2-N9-C10 177° | 0.49 |
| 3 | C1-C2-C3-C4 -180°; C2-C3-C4-C5 70°; C3-C4-C5-F6 -69°; C1-C2-N9-C10 76° | 0.82 |
| 4 | C1-C2-C3-C4 -55°; C2-C3-C4-C5 -170°; C3-C4-C5-F6 -179°; C1-C2-N9-C10 57° | 2.38 |
| 5 | C1-C2-C3-C4 -56°; C2-C3-C4-C5 -64°; C3-C4-C5-F6 -169°; C1-C2-N9-C10 -49° | 2.40 |

C[C@@H](CCC(N)=O)C(=O)N=[N+]=[N-]:

| conformer | shape | energy above the lowest (kcal/mol) |
| --- | --- | --- |
| 1 | C1-C2-C3-C4 -177°; C2-C3-C4-C5 63°; C3-C4-C5-N6 -104°; C4-C5-N6-H21 172°; C1-C2-C8-O9 142°; hydrogen bond N6-H···O9 2.18 Å | 0.00 |
| 2 | C1-C2-C3-C4 -178°; C2-C3-C4-C5 -80°; C3-C4-C5-N6 157°; C4-C5-N6-H21 -172°; C1-C2-C8-O9 145° | 1.05 |
| 3 | C1-C2-C3-C4 67°; C2-C3-C4-C5 80°; C3-C4-C5-N6 -157°; C4-C5-N6-H21 172°; C1-C2-C8-O9 -33° | 1.18 |
| 4 | C1-C2-C3-C4 -173°; C2-C3-C4-C5 -174°; C3-C4-C5-N6 93°; C4-C5-N6-H21 -170°; C1-C2-C8-O9 -103° | 1.89 |